Calculated geometry (isolated molecules, Å, at the energy minimum)

26
C12H10ClF3
C -1.6012 -1.7161 0.0805
H 0.1826 -1.2119 -0.9837
H -1.7426 -2.6490 -0.4448
C -1.2503 0.6860 1.4247
C 1.3172 1.2545 -1.2718
H 2.4249 -0.4656 -0.1676
C -0.3297 0.3088 0.4486
C 0.8204 1.1977 0.1397
C -0.5185 -0.9029 -0.2200
C -2.5117 -1.3239 1.0562
C -2.3364 -0.1228 1.7320
H -1.1157 1.6230 1.9484
F -4.0405 -2.9814 0.3847
H 0.8803 0.8441 -2.1643
H -3.0468 0.1817 2.4866
C -3.6538 -2.2239 1.4170
C 2.1291 0.5665 -0.2233
F -4.7240 -1.5355 1.8302
H 4.7771 1.4408 -1.5086
Cl 3.6461 -0.0814 -2.8768
H 2.8462 2.6482 -0.4767
F -3.3284 -3.0640 2.4121
C 2.7114 1.6987 -0.9956
H 0.8442 2.1158 0.7236
H 3.8118 2.2477 -2.7520
C 3.8083 1.4648 -1.9991

Structure: FC(F)(F)c1ccc([C@H]2[C@@H]3[C@@H](CCl)[C@H]23)cc1

42
C16H19N5O2
H -1.8178 0.6171 2.0571
C 1.1793 -3.0588 2.4259
C 2.9813 4.6204 -1.6143
H -0.0621 -0.4905 2.8423
H -3.5220 0.2594 -0.2787
C 0.0464 -0.1913 1.8015
C -1.3427 -1.0697 0.1023
H 1.0302 -3.9077 3.0904
N 3.3022 4.1670 -2.8219
C -2.9258 -1.9610 -1.8348
C 1.1238 -1.5704 -0.1352
H 1.4899 1.4799 -2.9067
H 2.0653 -1.5584 0.4108
N 2.7418 3.0330 -3.2512
H 1.9934 -3.3114 1.7500
H 1.4988 -2.2141 3.0373
O -2.7815 -2.7797 0.7027
H 1.1567 -0.7477 -0.8430
C -0.0489 -1.4702 0.8391
H -0.3651 -3.5965 1.0268
C -2.5881 0.4101 -0.8119
C -0.2584 1.1033 -0.7715
N -3.6784 -2.6902 -2.3237
N -2.5005 -1.6256 0.9643
H 0.4365 2.4292 0.6739
H 1.0667 -2.5064 -0.6923
C -0.1146 -2.7569 1.6769
H -0.9199 -2.6763 2.4088
H -0.2207 0.8087 -1.8118
N -1.0112 0.8214 1.4856
C -1.3153 0.4637 0.1091
C 0.5213 2.1066 -0.3566
H 1.0274 0.2667 1.6776
O -3.0326 -0.9733 1.8539
H -2.6899 1.1994 -1.5498
C 2.0806 3.9891 -0.7606
C 1.4794 2.8235 -1.1994
C -2.0007 -0.9670 -1.3152
H 1.8569 4.4046 0.2125
H 3.4762 5.5373 -1.3260
H -1.2335 -0.8118 -2.0678
C 1.8757 2.3947 -2.4763

Structure: CC[C@]1(C)CN[C@]2(/C=C/c3ccnnc3)C[C@H](C#N)[C@@]12[N+](=O)[O-]

9
CHBrN2O4
N 0.4822 1.1463 0.3745
Br 2.2599 -0.9221 0.0022
H -1.6396 0.4097 -0.0667
O -1.7221 -0.5308 -0.3326
O -0.2805 -2.1998 -0.6451
O -0.6474 1.6431 0.3864
N 0.5772 -0.1888 -0.0210
O 1.4991 1.7154 0.6647
C -0.5289 -1.0730 -0.3625

Structure: O=C(O)N(Br)[N+](=O)[O-]

32
C16H16
C 2.9166 -0.1464 -0.3125
C -1.0879 -2.7642 -1.4557
C 0.0006 2.1123 0.4981
C -1.5721 4.4009 0.8898
H -2.1788 5.2818 1.0434
C -0.2262 4.4077 1.2400
C 0.2909 -0.3678 0.5315
C -0.0171 -3.5410 -0.7561
H -0.7295 -0.4553 0.8845
C 1.0431 -1.5245 0.3457
H -0.3791 -4.5490 -0.5474
H 0.2161 5.2935 1.6739
H 3.9418 -0.0611 -0.6450
H 0.8529 -3.6354 -1.4117
H -0.4239 -2.8010 1.2266
H -2.6182 -4.2085 -1.3470
H -3.0660 -2.6170 -2.1718
C -2.1321 3.2519 0.3421
H 2.9668 -2.2903 -0.2227
H -3.1752 3.2393 0.0588
H -1.7902 1.2349 -0.2973
H -0.8255 -1.7661 -1.7899
H 1.1629 -3.5362 1.0432
H 1.5929 3.2783 1.3423
C 2.1527 0.9999 -0.1287
C 0.4347 -2.8836 0.5585
C 2.3663 -1.4007 -0.0789
C -2.3223 -3.2181 -1.6686
C -1.3525 2.1183 0.1479
H 2.5787 1.9720 -0.3358
C 0.5529 3.2735 1.0453
C 0.8266 0.9018 0.2975

Structure: C=CCCc1cccc(-c2ccccc2)c1

17
C6H7BO3
H -1.1810 -1.9117 -2.4730
C -0.6642 0.1200 -1.9594
C 0.1804 0.4650 0.2861
H -0.9362 0.5180 -2.9268
C -0.4536 -1.7487 -0.4703
C 0.0347 -0.9066 0.5197
O -0.6104 -3.0898 -0.2790
C -0.8047 -1.2386 -1.7164
C -0.1770 0.9659 -0.9682
H -0.3388 -3.3083 0.6151
H 0.6199 3.0814 0.4729
B 0.7327 1.3781 1.4299
H 1.4009 1.4397 3.2431
O 0.8878 2.7309 1.3216
H 0.3074 -1.3103 1.4877
H -0.0786 2.0210 -1.1929
O 1.0807 0.7940 2.6100

Structure: OB(O)c1cccc(O)c1

49
C16H27N5O
H -4.6026 -0.1867 2.2064
N 2.4156 -3.9760 -0.2796
C 2.8874 -0.3734 -0.7184
H 3.5316 0.2573 -0.0903
H -1.6490 1.6964 0.1211
H -3.6370 0.6199 3.4230
C -3.7655 0.5043 2.3446
C -2.4990 -0.1297 1.7810
H -5.2229 0.7863 0.2165
H -3.3215 2.5502 1.7883
H 2.3708 -3.5466 -1.1852
H -4.9564 2.2736 2.3432
C -2.2632 1.0285 -0.4945
H -2.3698 -1.1097 2.2457
H -3.3372 -0.8074 -0.1061
C -2.4445 -0.2948 0.2619
H -0.1104 0.6373 0.6244
C -0.4029 0.9943 -2.0119
H -1.6396 0.4711 2.0974
C 0.8384 0.7745 0.1247
N 0.6352 1.4102 -1.1754
C -4.6548 1.7172 0.2916
O 3.6605 -4.0827 1.6313
C 3.3479 -3.5300 0.6028
H -5.3662 2.5163 0.0775
C 1.9060 1.6186 -1.8598
H -1.6022 -0.9443 0.0136
H -3.9835 1.3080 -1.7105
H 6.3365 -0.5723 2.2919
H -0.0845 0.8869 -3.0493
C 5.6223 -1.0824 1.6965
H 2.1312 -4.9293 -0.1592
C 1.5577 -0.5644 -0.0084
H 2.1157 -0.3476 -2.7164
N -1.6377 0.7843 -1.7888
H 4.3779 -1.5249 -1.5093
C 2.6800 0.3164 -2.0563
H 0.9370 -1.2556 -0.5846
N 3.5353 -1.6682 -0.9614
H 3.6407 0.5243 -2.5346
H 2.4977 2.3143 -1.2603
C 4.8181 -1.7005 1.0459
C -3.5820 1.7500 -0.7975
N 3.9244 -2.3044 0.2360
H 1.7126 -1.0014 0.9796
C -4.1582 1.8471 1.7330
H 1.4334 1.4574 0.7369
H -3.3377 2.7866 -1.0407
H 1.7143 2.1009 -2.8163

Structure: C#CN(NC1CCN(/C=N\C2CCCCCC2)CC1)C(N)=O